Calculated forces (±0.009 eV/Å), one bond to hydrogen stretched or pressed. Atoms in the order of the SMILES, hydrogens last

molecule                           bond     relaxed length (Å)  length (Å)  force on H, away from its neighbour (eV/Å)  energy above the relaxed shape (eV)
COC[C@H]1C=C(C2CCC2)C1             C10–H25  1.091               1.417       -4.398                                      0.976
CCCC(=O)OCN                        C2–H13   1.090               1.309       -3.862                                      0.518
CBC#CC                             C1–H7    1.086               1.303       -4.004                                      0.530
C[Si](C)(C)[C@H]1C(=O)OC[C@@H]1CF  C4–H20   1.091               1.200       -2.632                                      0.160
C=C/C(=C\c1ccco1)C1CC1             C12–H23  1.079               0.949       6.669                                       0.380
C1=CN(c2ccccc2)C=CN1               C11–H21  1.078               0.949       6.752                                       0.383